## Computed conformers (isolated molecules, atoms numbered as in the SMILES, hydrogens last, from a machine-learned potential, ±0.4 kJ/mol)

### C=C[C@@H](C=O)N/C=C/C(C)(C)C

conformer,shape,ΔE (kJ/mol)
1,C1-C2-C3-C4 -119°; C2-C3-C4-O5 133°; C2-C3-N6-C7 88°; C3-N6-C7-C8 -19°; C7-C8-C9-C10 0°,0.0
2,C1-C2-C3-C4 96°; C2-C3-C4-O5 129°; C2-C3-N6-C7 84°; C3-N6-C7-C8 -15°; C7-C8-C9-C10 120°,0.7
3,C1-C2-C3-C4 110°; C2-C3-C4-O5 131°; C2-C3-N6-C7 78°; C3-N6-C7-C8 147°; C7-C8-C9-C10 3°,7.6
4,C1-C2-C3-C4 113°; C2-C3-C4-O5 -96°; C2-C3-N6-C7 169°; C3-N6-C7-C8 11°; C7-C8-C9-C10 125°,7.9

### C=C[C@@H](C=O)N/C=C\C(C)(C)C

conformer,shape,ΔE (kJ/mol)
1,C1-C2-C3-C4 107°; C2-C3-C4-O5 131°; C2-C3-N6-C7 79°; C3-N6-C7-C8 155°; C7-C8-C9-C10 179°,0.0
2,C1-C2-C3-C4 109°; C2-C3-C4-O5 130°; C2-C3-N6-C7 77°; C3-N6-C7-C8 156°; C7-C8-C9-C10 109°,2.3
3,C1-C2-C3-C4 109°; C2-C3-C4-O5 113°; C2-C3-N6-C7 47°; C3-N6-C7-C8 -159°; C7-C8-C9-C10 -180°,2.7
4,C1-C2-C3-C4 -117°; C2-C3-C4-O5 133°; C2-C3-N6-C7 84°; C3-N6-C7-C8 156°; C7-C8-C9-C10 119°,3.0
5,C1-C2-C3-C4 -19°; C2-C3-C4-O5 107°; C2-C3-N6-C7 159°; C3-N6-C7-C8 151°; C7-C8-C9-C10 59°,8.7

### CS(=O)(=O)C[C@@H](S)Cl

conformer,shape,ΔE (kJ/mol)
1,C1-S2-C5-C6 81°; S2-C5-C6-S7 159°; C5-C6-S7-H15 56°,0.0
2,C1-S2-C5-C6 82°; S2-C5-C6-S7 161°; C5-C6-S7-H15 -175°,0.6
3,C1-S2-C5-C6 -85°; S2-C5-C6-S7 -68°; C5-C6-S7-H15 53°,3.2
4,C1-S2-C5-C6 176°; S2-C5-C6-S7 80°; C5-C6-S7-H15 -53°,4.1
5,C1-S2-C5-C6 76°; S2-C5-C6-S7 81°; C5-C6-S7-H15 -58°,6.1

### COc1[nH]c(C(C)=O)nc1[N+](=O)[O-]

conformer,shape,ΔE (kJ/mol)
1,C1-O2-C3-N4 140°; N4-C5-C6-C7 179°; N9-C10-N11-O12 -14°,0.0
2,C1-O2-C3-N4 0°; N4-C5-C6-C7 -180°; N9-C10-N11-O12 1°,5.5

### CC(=O)C[C@@H]1O[C@H]1C#N

conformer,shape,ΔE (kJ/mol)
1,C1-C2-C4-C5 -102°; C2-C4-C5-O6 33°,0.0
2,C1-C2-C4-C5 172°; C2-C4-C5-O6 158°,1.5
3,C1-C2-C4-C5 160°; C2-C4-C5-O6 -87°,2.2
4,C1-C2-C4-C5 87°; C2-C4-C5-O6 -78°,3.2
5,C1-C2-C4-C5 -29°; C2-C4-C5-O6 -69°,5.9

### C=Cc1cnccn1

conformer,shape,ΔE (kJ/mol)
1,C1-C2-C3-C4 -180°,0.0
2,C1-C2-C3-C4 -11°,3.6